Computed geometry and vibrations (isolated molecules, Å, at the energy minimum)

**c1cc(CCC[C@@H]2CCSC2)ncn1, C11H16N2S**

Harmonic vibrations (cm^-1): 21, 23, 37, 93, 104, 122, 176, 206, 225, 318, 346, 370, 398, 438, 484, 513, 549, 605, 684, 703, 743, 769, 788, 829, 836, 849, 882, 901, 905, 975, 983, 989, 1008, 1021, 1028, 1054, 1077, 1089, 1095, 1105, 1123, 1164, 1187, 1190, 1220, 1232, 1244, 1261, 1270, 1298, 1306, 1320, 1341, 1346, 1372, 1384, 1388, 1412, 1422, 1482, 1484, 1488, 1495, 1500, 1508, 1509, 1602, 1630, 3008, 3013, 3034, 3036, 3043, 3047, 3052, 3063, 3084, 3089, 3101, 3121, 3124, 3175, 3188, 3204
Zero-point energy: 675.3 kJ/mol
Entropy at 298.15 K (vibrations below 60 cm^-1 counted as 60): 485.2 J/(mol K)
Rotational constants (GHz): 1.272, 0.255, 0.245

30
C11H16N2S
C -0.582 1.425 -3.884
C -1.018 1.818 -2.629
C -1.563 0.840 -1.804
C -2.074 1.142 -0.424
C -1.433 0.253 0.640
C 0.072 0.460 0.751
C 0.726 -0.403 1.822
C 2.230 -0.179 1.931
C 2.763 -1.219 2.905
S 1.819 -2.745 2.571
C 0.563 -1.899 1.557
N -1.652 -0.431 -2.217
C -1.200 -0.695 -3.441
N -0.665 0.163 -4.310
H -0.150 2.139 -4.574
H -0.938 2.844 -2.303
H -1.898 2.195 -0.197
H -3.154 0.982 -0.424
H -1.648 -0.787 0.392
H -1.902 0.461 1.604
H 0.545 0.239 -0.211
H 0.278 1.513 0.967
H 0.274 -0.178 2.794
H 2.467 0.833 2.262
H 2.682 -0.328 0.947
H 3.823 -1.419 2.768
H 2.595 -0.912 3.936
H -0.420 -2.271 1.834
H 0.735 -2.117 0.502
H -1.275 -1.724 -3.767

**c1cc(CCC[C@@H]2N[C@@H]3NCC[C@@]34CC[C@@H]24)ccn1, C16H23N3**

Harmonic vibrations (cm^-1): 14, 18, 41, 52, 76, 96, 136, 164, 194, 212, 239, 274, 322, 342, 354, 367, 385, 441, 455, 508, 538, 578, 598, 631, 679, 690, 714, 744, 749, 759, 784, 812, 827, 839, 852, 861, 870, 885, 915, 925, 953, 962, 967, 978, 991, 1002, 1009, 1032, 1037, 1050, 1062, 1064, 1082, 1090, 1101, 1109, 1126, 1143, 1144, 1175, 1180, 1187, 1219, 1235, 1238, 1240, 1245, 1248, 1256, 1264, 1270, 1280, 1295, 1298, 1302, 1324, 1331, 1333, 1346, 1370, 1373, 1382, 1403, 1415, 1435, 1446, 1462, 1480, 1481, 1491, 1492, 1500, 1510, 1528, 1532, 1610, 1649, 2955, 2970, 3018, 3020, 3030, 3033, 3047, 3052, 3055, 3073, 3078, 3080, 3093, 3100, 3100, 3105, 3122, 3166, 3167, 3184, 3187, 3545, 3550
Zero-point energy: 977.3 kJ/mol
Entropy at 298.15 K (vibrations below 60 cm^-1 counted as 60): 546.3 J/(mol K)
Rotational constants (GHz): 0.963, 0.152, 0.142

42
C16H23N3
C -2.026 -4.253 3.754
C -2.286 -3.264 2.813
C -1.580 -2.065 2.865
C -1.775 -0.993 1.835
C -0.811 -1.163 0.660
C -0.975 -0.069 -0.382
C -0.027 -0.227 -1.567
N 1.386 -0.237 -1.135
C 1.867 1.135 -1.177
N 1.663 1.820 0.094
C 1.634 3.242 -0.229
C 0.685 3.264 -1.427
C 0.985 1.952 -2.154
C 1.473 1.957 -3.618
C 0.552 0.752 -3.918
C -0.134 0.944 -2.544
C -0.639 -1.934 3.882
C -0.450 -2.980 4.777
N -1.123 -4.132 4.730
H -2.569 -5.189 3.723
H -3.034 -3.429 2.049
H -1.614 -0.013 2.289
H -2.805 -1.017 1.471
H 0.216 -1.155 1.024
H -0.974 -2.144 0.202
H -0.796 0.901 0.085
H -2.001 -0.069 -0.763
H -0.239 -1.179 -2.062
H 1.933 -0.802 -1.769
H 2.921 1.134 -1.484
H 2.375 1.574 0.768
H 2.619 3.632 -0.525
H 1.278 3.826 0.618
H 0.836 4.134 -2.065
H -0.348 3.275 -1.077
H 2.542 1.817 -3.776
H 1.156 2.857 -4.144
H 1.092 -0.194 -3.980
H -0.089 0.842 -4.791
H -1.137 1.366 -2.606
H -0.057 -1.027 3.979
H 0.278 -2.889 5.574

**c1cc(CCCN2CCCNC2)co1, C11H18N2O**

Harmonic vibrations (cm^-1): 28, 32, 44, 87, 108, 171, 246, 264, 289, 338, 341, 391, 430, 441, 480, 531, 597, 615, 625, 678, 739, 772, 797, 810, 834, 866, 884, 888, 897, 904, 934, 980, 985, 1014, 1042, 1047, 1058, 1064, 1089, 1093, 1146, 1156, 1176, 1195, 1205, 1213, 1222, 1252, 1265, 1289, 1294, 1315, 1330, 1352, 1361, 1375, 1384, 1389, 1398, 1412, 1427, 1439, 1478, 1484, 1490, 1495, 1498, 1501, 1504, 1514, 1542, 1643, 2900, 2923, 2930, 3029, 3034, 3038, 3048, 3060, 3078, 3084, 3085, 3089, 3097, 3102, 3247, 3280, 3287, 3509
Zero-point energy: 747.7 kJ/mol
Entropy at 298.15 K (vibrations below 60 cm^-1 counted as 60): 471.9 J/(mol K)
Rotational constants (GHz): 1.355, 0.377, 0.331

32
C11H18N2O
C -2.689 -2.276 2.647
C -1.560 -2.788 2.103
C -1.317 -2.047 0.896
C -0.166 -2.196 -0.046
C 1.135 -1.627 0.526
C 1.032 -0.148 0.871
N 0.546 0.670 -0.232
C 1.516 0.750 -1.317
C 0.975 1.612 -2.447
C 0.573 2.980 -1.910
N -0.318 2.882 -0.758
C 0.238 2.016 0.252
C -2.325 -1.143 0.823
O -3.176 -1.267 1.880
H -3.255 -2.510 3.529
H -0.974 -3.601 2.499
H -0.021 -3.251 -0.282
H -0.401 -1.681 -0.977
H 1.946 -1.802 -0.183
H 1.402 -2.164 1.439
H 0.326 -0.030 1.696
H 2.012 0.212 1.227
H 1.730 -0.254 -1.680
H 2.467 1.177 -0.949
H 0.103 1.120 -2.882
H 1.729 1.712 -3.230
H 1.466 3.521 -1.586
H 0.090 3.582 -2.678
H -1.207 2.499 -1.056
H 1.152 2.502 0.636
H -0.468 1.923 1.077
H -2.558 -0.372 0.112

**c1cc(CCCN2CSC[C@@H]3SCC[C@@H]32)on1, C12H18N2OS2**

Harmonic vibrations (cm^-1): 22, 22, 44, 69, 84, 98, 154, 176, 189, 234, 252, 298, 318, 327, 351, 365, 371, 437, 474, 508, 591, 607, 639, 647, 695, 704, 741, 778, 794, 800, 819, 829, 841, 885, 902, 908, 910, 925, 935, 973, 984, 999, 1006, 1018, 1042, 1045, 1054, 1086, 1110, 1138, 1158, 1160, 1177, 1203, 1207, 1211, 1223, 1253, 1272, 1278, 1281, 1300, 1308, 1325, 1339, 1359, 1365, 1375, 1378, 1398, 1403, 1424, 1467, 1473, 1484, 1494, 1498, 1504, 1509, 1520, 1644, 2956, 2960, 3024, 3049, 3053, 3060, 3060, 3064, 3070, 3088, 3094, 3104, 3110, 3122, 3122, 3131, 3250, 3281
Zero-point energy: 770.3 kJ/mol
Entropy at 298.15 K (vibrations below 60 cm^-1 counted as 60): 533.9 J/(mol K)
Rotational constants (GHz): 0.558, 0.270, 0.220

35
C12H18N2OS2
C -2.674 -2.550 1.348
C -1.797 -2.367 0.248
C -0.592 -2.763 0.729
C 0.778 -2.803 0.157
C 1.735 -1.863 0.896
C 1.188 -0.444 0.997
N 0.758 0.075 -0.297
C 1.874 0.450 -1.138
S 1.385 0.646 -2.860
C 0.192 1.964 -2.539
C -0.857 1.520 -1.529
S -1.977 2.897 -1.119
C -1.201 3.233 0.508
C 0.062 2.385 0.570
C -0.280 1.088 -0.175
O -0.722 -3.148 2.013
N -2.055 -3.010 2.404
H -3.733 -2.364 1.413
H -2.017 -1.998 -0.737
H 0.705 -2.511 -0.889
H 1.160 -3.824 0.201
H 2.701 -1.876 0.389
H 1.909 -2.231 1.908
H 1.931 0.206 1.481
H 0.309 -0.456 1.645
H 2.613 -0.348 -1.126
H 2.372 1.372 -0.807
H 0.718 2.852 -2.190
H -0.280 2.213 -3.488
H -1.445 0.707 -1.954
H -1.902 2.946 1.290
H -1.001 4.297 0.591
H 0.348 2.188 1.603
H 0.890 2.904 0.086
H -1.098 0.611 0.373

**c1cc(CCCN2CSC[C@@H]3SCC[C@H]32)on1, C12H18N2OS2**

Harmonic vibrations (cm^-1): 20, 25, 38, 73, 93, 104, 135, 148, 192, 198, 272, 299, 316, 332, 354, 365, 402, 417, 469, 534, 551, 598, 639, 660, 688, 695, 738, 743, 772, 802, 820, 834, 844, 872, 884, 902, 908, 923, 936, 967, 1000, 1008, 1016, 1047, 1050, 1057, 1073, 1086, 1123, 1137, 1148, 1152, 1180, 1196, 1211, 1218, 1242, 1264, 1269, 1280, 1295, 1308, 1317, 1321, 1328, 1351, 1363, 1382, 1385, 1396, 1402, 1422, 1468, 1476, 1484, 1491, 1499, 1504, 1508, 1521, 1644, 2998, 3024, 3039, 3045, 3048, 3050, 3050, 3063, 3072, 3072, 3093, 3104, 3112, 3116, 3120, 3134, 3251, 3282
Zero-point energy: 770.7 kJ/mol
Entropy at 298.15 K (vibrations below 60 cm^-1 counted as 60): 537.5 J/(mol K)
Rotational constants (GHz): 0.744, 0.171, 0.148

35
C12H18N2OS2
C 5.236 1.574 0.791
C 4.100 0.846 1.230
C 3.057 1.648 0.896
C 1.584 1.521 1.020
C 0.898 1.361 -0.336
C -0.603 1.150 -0.187
N -0.910 -0.081 0.547
C -1.824 0.096 1.649
S -3.552 0.488 1.184
C -3.810 -0.973 0.138
C -2.715 -1.044 -0.910
S -2.875 -2.480 -2.016
C -1.071 -2.799 -2.075
C -0.397 -1.610 -1.398
C -1.332 -1.212 -0.269
O 3.518 2.765 0.304
N 4.911 2.713 0.240
H 6.279 1.312 0.856
H 4.063 -0.111 1.716
H 1.191 2.406 1.526
H 1.361 0.655 1.642
H 1.340 0.514 -0.863
H 1.077 2.249 -0.945
H -1.075 1.156 -1.173
H -1.037 1.993 0.354
H -1.838 -0.820 2.240
H -1.495 0.917 2.283
H -3.809 -1.877 0.750
H -4.796 -0.863 -0.310
H -2.741 -0.131 -1.507
H -0.861 -3.723 -1.541
H -0.767 -2.915 -3.111
H -0.295 -0.787 -2.108
H 0.594 -1.871 -1.029
H -1.407 -2.067 0.414

**c1cc(CCCOc2cn[nH]n2)ncn1, C9H11N5O**

Harmonic vibrations (cm^-1): 16, 25, 36, 66, 111, 127, 193, 235, 323, 348, 369, 372, 434, 453, 469, 518, 607, 684, 700, 723, 748, 786, 804, 833, 835, 873, 910, 962, 980, 983, 1008, 1021, 1034, 1063, 1071, 1099, 1121, 1162, 1178, 1186, 1203, 1235, 1246, 1262, 1270, 1309, 1342, 1377, 1379, 1389, 1416, 1422, 1442, 1481, 1492, 1510, 1516, 1524, 1598, 1602, 1631, 3046, 3054, 3067, 3094, 3107, 3123, 3176, 3188, 3205, 3289, 3698
Zero-point energy: 545.3 kJ/mol
Entropy at 298.15 K (vibrations below 60 cm^-1 counted as 60): 476.2 J/(mol K)
Rotational constants (GHz): 1.178, 0.320, 0.282

26
C9H11N5O
C -2.795 1.102 -0.936
C -1.426 1.284 -0.810
C -0.614 0.721 -1.788
C 0.881 0.825 -1.753
C 1.526 -0.515 -1.389
C 1.106 -1.026 -0.032
O 1.471 -0.031 0.936
C 1.146 -0.326 2.199
C 1.395 0.473 3.327
N 0.921 -0.166 4.393
N 0.423 -1.279 3.892
N 0.528 -1.439 2.572
N -1.142 0.019 -2.800
C -2.469 -0.092 -2.819
N -3.337 0.414 -1.942
H -3.483 1.516 -0.210
H -1.003 1.839 0.015
H 1.183 1.586 -1.035
H 1.225 1.126 -2.741
H 1.243 -1.262 -2.132
H 2.611 -0.412 -1.416
H 1.603 -1.964 0.214
H 0.028 -1.192 0.024
H 1.875 1.430 3.404
H -0.005 -1.976 4.471
H -2.891 -0.655 -3.641